**Reaction enthalpies from bond strengths (calculated, isolated molecules, 298.15 K, bond dissociation enthalpies in kJ/mol, machine-learned potential, ±2 kJ/mol)**

C#Cc1cc(N)no1 + chloromethane, CCl → C#Cc1cc(C)no1 + NCl; broken C-N in C#Cc1cc(N)no1 461.1, C-Cl in chloromethane, CCl 349.7; formed C-C in C#Cc1cc(C)no1 461.6, N-Cl in NCl 256.4; ΔH 810.8 - 718.0 = 92.8 kJ/mol